One bond to hydrogen stretched or pressed: calculated positions (Å) and forces (eV/Å, ±0.009); atoms in the order of the SMILES, hydrogens last

molecule	bond	relaxed length (Å)	length (Å)	force on H, away from its neighbour (eV/Å)	energy above the relaxed shape (eV)
CC(=O)CC/C(O)=C/C(C)(C)C	C10–H23	1.092	1.420	-4.381	0.973
CC(=O)[SiH2]OCc1ccc([N+](=O)[O-])cc1	C14–H25	1.078	1.185	-2.856	0.170
C=CC[C@H]1CC[C@H](C2CC2)CC1	C5–H19	1.091	1.420	-4.364	0.975
c1cncnc1	C6–H10	1.082	1.297	-4.128	0.546
C[Si](C)(C)c1ccc(C(F)(F)F)s1	C1–H14	1.091	1.308	-3.947	0.528
C=C(C)[C@@H]1CCC=C1CC(=O)O	C1–H14	1.082	1.299	-4.165	0.554

**CC(=O)CC/C(O)=C/C(C)(C)C**

atom	x (Å)	y (Å)	z (Å)	Fx (eV/Å)	Fy (eV/Å)	Fz (eV/Å)
C1	-4.008	-2.387	-0.373	-0.014	-0.019	-0.028
C2	-3.056	-1.239	-0.555	0.028	-0.012	-0.003
O3	-3.366	-0.107	-0.235	-0.006	0.029	0.013
C4	-1.713	-1.566	-1.161	-0.011	-0.037	-0.008
C5	-0.892	-0.361	-1.628	0.021	-0.029	-0.012
C6	-0.154	0.344	-0.529	-0.034	0.029	0.037
O7	-0.921	0.991	0.394	0.056	-0.006	-0.038
C8	1.183	0.341	-0.438	-0.049	0.112	-0.021
C9	2.017	0.999	0.640	0.263	0.138	0.293
C10	1.776	2.511	0.666	1.977	1.359	2.379
C11	1.685	0.406	2.012	-0.003	-0.053	0.038
C12	3.492	0.740	0.333	0.000	-0.029	0.007
H13	-4.341	-2.732	-1.354	0.006	0.004	0.022
H14	-3.502	-3.225	0.107	-0.005	0.003	-0.001
H15	-4.866	-2.075	0.213	0.006	0.002	0.004
H16	-1.153	-2.145	-0.419	-0.011	0.003	-0.012
H17	-1.894	-2.251	-1.994	0.009	0.016	0.012
H18	-0.160	-0.703	-2.358	-0.014	0.006	0.016
H19	-1.556	0.343	-2.136	0.000	0.015	0.000
H20	-1.854	0.840	0.179	-0.026	-0.004	0.001
H21	1.710	-0.190	-1.221	0.020	0.013	0.001
H22	0.733	2.735	0.883	0.143	0.134	0.242
H23	2.587	3.116	1.662	-2.518	-1.829	-3.084
H24	2.029	2.956	-0.298	0.198	0.131	0.203
H25	0.640	0.577	2.265	0.002	0.004	0.003
H26	1.869	-0.670	2.019	-0.005	0.010	-0.013
H27	2.309	0.863	2.783	-0.008	0.012	-0.031
H28	4.126	1.206	1.088	-0.021	0.008	0.003
H29	3.763	1.151	-0.640	0.005	0.007	-0.010
H30	3.704	-0.330	0.324	-0.007	-0.017	-0.017

**CC(=O)[SiH2]OCc1ccc([N+](=O)[O-])cc1**

atom	x (Å)	y (Å)	z (Å)	Fx (eV/Å)	Fy (eV/Å)	Fz (eV/Å)
C1	0.244	3.939	-0.437	0.031	0.007	0.004
C2	-0.101	2.777	0.458	0.011	0.005	0.004
O3	-1.262	2.515	0.736	-0.015	-0.008	0.007
Si4	1.284	1.650	1.160	-0.004	0.011	0.005
O5	0.695	0.675	2.322	-0.010	-0.009	0.000
C6	-0.434	-0.194	2.217	0.000	0.009	0.003
C7	-0.408	-0.990	0.942	0.015	-0.010	0.008
C8	-1.262	-0.669	-0.111	-0.038	0.038	-0.003
C9	-1.201	-1.369	-1.310	0.022	-0.018	-0.013
C10	-0.272	-2.388	-1.431	0.072	-0.078	-0.001
N11	-0.196	-3.131	-2.696	0.012	-0.048	-0.019
O12	0.600	-4.056	-2.763	-0.029	0.025	-0.041
O13	-0.934	-2.778	-3.604	0.010	-0.002	0.015
C14	0.591	-2.737	-0.400	1.742	-1.979	-0.317
C15	0.515	-2.028	0.788	0.066	-0.056	0.030
H16	-0.661	4.421	-0.796	-0.013	0.006	-0.005
H17	0.844	3.591	-1.280	-0.002	0.000	-0.002
H18	0.855	4.655	0.116	-0.009	-0.010	-0.003
H19	2.328	2.469	1.796	-0.003	-0.002	-0.001
H20	1.852	0.916	0.010	0.005	-0.004	-0.009
H21	-1.346	0.398	2.271	0.008	-0.003	-0.003
H22	-0.385	-0.857	3.079	0.000	-0.002	-0.002
H23	-1.968	0.141	0.006	0.010	-0.010	0.002
H24	-1.849	-1.137	-2.140	0.000	-0.002	0.006
H25	1.363	-3.623	-0.555	-1.867	2.133	0.351
H26	1.180	-2.275	1.605	-0.015	0.009	-0.011

**C=CC[C@H]1CC[C@H](C2CC2)CC1**

atom	x (Å)	y (Å)	z (Å)	Fx (eV/Å)	Fy (eV/Å)	Fz (eV/Å)
C1	-0.466	4.890	0.315	-0.025	0.005	0.055
C2	0.311	3.842	0.047	0.045	0.003	-0.023
C3	0.514	2.689	0.980	-0.012	0.035	-0.023
C4	-0.090	1.373	0.478	-0.039	0.275	-0.269
C5	0.564	0.887	-0.813	-0.453	2.283	-2.459
C6	-0.032	-0.436	-1.283	-0.044	0.233	-0.263
C7	0.062	-1.519	-0.211	0.039	0.048	0.102
C8	-0.556	-2.810	-0.678	-0.007	0.029	-0.012
C9	-0.092	-4.111	-0.092	0.012	0.003	-0.015
C10	0.247	-3.759	-1.517	0.021	-0.026	-0.020
C11	-0.582	-1.029	1.084	0.006	-0.055	0.022
C12	0.017	0.292	1.549	0.057	-0.088	-0.050
H13	-0.597	5.694	-0.394	0.005	0.014	-0.013
H14	-0.991	4.970	1.259	-0.007	0.001	-0.006
H15	0.823	3.803	-0.908	-0.006	0.014	0.048
H16	0.072	2.935	1.948	-0.005	-0.003	0.015
H17	1.585	2.533	1.147	0.007	-0.006	-0.001
H18	-1.153	1.548	0.275	-0.006	-0.006	0.001
H19	0.430	1.863	-1.835	0.447	-3.031	3.108
H20	1.638	0.759	-0.634	-0.019	0.215	-0.221
H21	-1.087	-0.287	-1.535	0.001	-0.004	0.002
H22	0.464	-0.777	-2.194	-0.004	0.005	0.015
H23	1.125	-1.709	-0.010	0.011	-0.014	0.005
H24	-1.611	-2.744	-0.913	-0.014	0.004	-0.002
H25	-0.820	-4.890	0.077	0.001	0.003	0.007
H26	0.706	-4.068	0.635	0.001	0.000	0.004
H27	1.270	-3.486	-1.734	-0.013	0.004	0.009
H28	-0.254	-4.303	-2.304	0.004	0.006	0.004
H29	-0.479	-1.794	1.858	0.001	0.021	-0.011
H30	-1.655	-0.899	0.911	-0.017	0.006	-0.001
H31	-0.474	0.628	2.465	-0.001	0.033	-0.017
H32	1.075	0.145	1.794	0.014	-0.008	0.012

**pyrimidine (c1cncnc1)**

atom	x (Å)	y (Å)	z (Å)	Fx (eV/Å)	Fy (eV/Å)	Fz (eV/Å)
C1	-0.411	0.012	1.059	-0.164	-0.118	0.105
C2	0.621	0.853	0.669	0.009	-0.013	-0.063
N3	1.113	0.849	-0.572	-0.014	-0.014	-0.026
C4	0.548	-0.016	-1.415	0.042	0.038	0.046
N5	-0.443	-0.870	-1.155	-0.219	-0.103	0.247
C6	-0.916	-0.844	0.093	-2.706	-2.399	0.514
H7	-0.801	0.024	2.065	0.003	0.005	0.000
H8	1.070	1.552	1.363	-0.016	-0.019	0.003
H9	0.939	-0.029	-2.423	-0.009	-0.005	0.003
H10	-1.882	-1.667	0.361	3.075	2.627	-0.828

**C[Si](C)(C)c1ccc(C(F)(F)F)s1**

atom	x (Å)	y (Å)	z (Å)	Fx (eV/Å)	Fy (eV/Å)	Fz (eV/Å)
C1	1.593	0.328	-2.362	1.376	-3.106	0.271
Si2	-0.088	0.379	-1.560	-0.015	-0.189	0.072
C3	-1.242	-0.855	-2.347	0.016	0.005	0.008
C4	-0.823	2.090	-1.660	0.053	0.003	-0.021
C5	0.147	-0.075	0.240	0.021	0.010	-0.008
C6	1.319	-0.392	0.890	-0.008	0.003	-0.003
C7	1.150	-0.692	2.266	0.022	-0.013	0.020
C8	-0.158	-0.600	2.648	-0.015	0.006	-0.004
C9	-0.708	-0.843	4.009	-0.015	-0.017	0.010
F10	0.259	-1.190	4.863	-0.007	0.007	-0.009
F11	-1.313	0.243	4.509	0.006	-0.010	0.001
F12	-1.620	-1.824	4.016	0.014	0.019	0.003
S13	-1.170	-0.151	1.342	-0.018	0.003	0.001
H14	2.129	-0.862	-2.270	-1.603	3.595	-0.289
H15	2.275	1.046	-1.905	0.101	-0.171	0.016
H16	1.512	0.574	-3.422	0.093	-0.168	-0.030
H17	-1.417	-0.609	-3.395	-0.008	-0.005	-0.009
H18	-0.831	-1.864	-2.298	0.003	0.016	0.000
H19	-2.208	-0.864	-1.839	-0.007	0.005	-0.003
H20	-1.785	2.133	-1.146	0.005	-0.014	0.005
H21	-0.987	2.380	-2.698	-0.007	0.013	-0.012
H22	-0.165	2.828	-1.201	-0.008	0.005	0.002
H23	2.277	-0.410	0.393	0.008	-0.002	-0.014
H24	1.945	-0.964	2.943	-0.009	0.007	-0.009

**C=C(C)[C@@H]1CCC=C1CC(=O)O**

atom	x (Å)	y (Å)	z (Å)	Fx (eV/Å)	Fy (eV/Å)	Fz (eV/Å)
C1	1.735	-1.276	1.524	-2.193	-0.358	2.951
C2	1.211	-0.972	0.334	-0.221	-0.037	0.228
C3	2.067	-0.814	-0.890	0.053	0.008	0.018
C4	-0.275	-0.756	0.174	-0.055	0.007	-0.019
C5	-0.929	-1.604	-0.943	-0.007	-0.005	-0.006
C6	-1.121	-0.665	-2.150	-0.018	0.021	-0.006
C7	-1.026	0.701	-1.530	-0.005	-0.017	-0.006
C8	-0.578	0.660	-0.274	0.019	0.009	-0.015
C9	-0.281	1.834	0.596	-0.045	0.006	0.009
C10	-1.111	1.876	1.854	0.046	0.025	-0.023
O11	-1.955	1.086	2.183	-0.018	-0.014	0.009
O12	-0.788	2.950	2.606	-0.020	-0.013	0.015
H13	2.799	-1.425	1.649	-0.049	-0.036	0.187
H14	0.981	-1.410	2.573	2.423	0.432	-3.360
H15	3.117	-0.972	-0.656	0.012	-0.002	-0.005
H16	1.951	0.182	-1.319	-0.006	-0.004	0.016
H17	1.778	-1.527	-1.663	-0.007	-0.015	0.009
H18	-0.749	-0.956	1.135	0.031	0.004	-0.006
H19	-1.904	-1.940	-0.591	0.006	0.003	0.001
H20	-0.345	-2.491	-1.183	0.003	-0.003	0.000
H21	-0.339	-0.796	-2.902	0.000	0.000	-0.007
H22	-2.074	-0.832	-2.653	0.020	0.003	0.013
H23	-1.264	1.613	-2.064	0.003	-0.003	0.003
H24	0.766	1.827	0.911	0.013	0.001	0.006
H25	-0.440	2.773	0.065	0.006	-0.010	0.002
H26	-1.355	2.913	3.387	0.008	0.000	-0.011